Effects of one substituent (computed, isolated molecules, 298.15 K, ±2 kJ/mol)

Bond dissociation enthalpy:

substituent: molecule; product; bond dissociation enthalpy (kJ/mol)
methylthio: CSCOc1cccc(C=O)c1; CSC[O] + O=Cc1c[c]ccc1; 417
hydroxy: O=Cc1cccc(OCO)c1; O=Cc1c[c]ccc1 + [O]CO; 420
methylsulfonyl: CS(=O)(=O)COc1cccc(C=O)c1; CS(=O)(=O)C[O] + O=Cc1c[c]ccc1; 427
cyano: N#CCOc1cccc(C=O)c1; N#CC[O] + O=Cc1c[c]ccc1; 429
vinyl: C=CCOc1cccc(C=O)c1; C=CC[O] + O=Cc1c[c]ccc1; 430
aminomethyl: NCCOc1cccc(C=O)c1; NCC[O] + O=Cc1c[c]ccc1; 431
hydroxymethyl: O=Cc1cccc(OCCO)c1; O=Cc1c[c]ccc1 + [O]CCO; 431
benzyl: O=Cc1cccc(OCCc2ccccc2)c1; O=Cc1c[c]ccc1 + [O]CCc1ccccc1; 431

ethynyl: C#CBCC#N; C#C[B]CC#N + [H]; 430
2-hydroxyethyl: N#CCBCCO; N#CC[B]CCO + [H]; 437
aminomethyl: N#CCBCN; N#CC[B]CN + [H]; 439
propargyl: C#CCBCC#N; C#CC[B]CC#N + [H]; 442
oxiranyl: N#CCBC1CO1; N#CC[B]C1CO1 + [H]; 443
vinyl: C=CBCC#N; C=C[B]CC#N + [H]; 443
H: BCC#N; [BH]CC#N + [H]; 443

Hydrolysis of the C(=O)-O bond with O:

substituent: molecule; product; reaction enthalpy (kJ/mol)
methylsulfonyl: CS(=O)(=O)COC(=O)c1cccc(C#N)c1; CS(=O)(=O)CO + N#Cc1cccc(C(=O)O)c1; -3
nitro: N#Cc1cccc(C(=O)OC[N+](=O)[O-])c1; N#Cc1cccc(C(=O)O)c1 + O=[N+]([O-])CO; -3
methoxy: COCOC(=O)c1cccc(C#N)c1; COCO + N#Cc1cccc(C(=O)O)c1; 6
trifluoromethyl: N#Cc1cccc(C(=O)OCC(F)(F)F)c1; N#Cc1cccc(C(=O)O)c1 + OCC(F)(F)F; 7
acetamido: CC(=O)NCOC(=O)c1cccc(C#N)c1; CC(=O)NCO + N#Cc1cccc(C(=O)O)c1; 13
aminomethyl: N#Cc1cccc(C(=O)OCCN)c1; N#Cc1cccc(C(=O)O)c1 + NCCO; 14
hydroxy: N#Cc1cccc(C(=O)OCO)c1; N#Cc1cccc(C(=O)O)c1 + OCO; 15
vinyl: C=CCOC(=O)c1cccc(C#N)c1; C=CCO + N#Cc1cccc(C(=O)O)c1; 18